# Reaction thermochemistry (calculated, gas phase, 298.15 K, ±3 kJ/mol)

reaction: reaction enthalpy (kJ/mol)
OCc1ccnc(O)n1 + nitric acid, O[N+](=O)[O-] ⇌ O=[N+]([O-])c1cnc(O)nc1CO + water, O: -105
CC(=O)c1cc(Br)[nH]n1 + hydroxylamine, NO ⇌ CC(=NO)c1cc(Br)[nH]n1 + water, O: -42